**Enthalpies of homolysis (computed, isolated molecules, 298.15 K, some bonds left out, ±0.5 kcal/mol)**

COC1CCC(C2CCC2)C1=O

bond: radicals formed; enthalpy of homolysis (kcal/mol)
C-H: COC1CCC(C2[CH]CC2)C1=O + [H]; 100.6
C-H: COC1CCC(C2C[CH]C2)C1=O + [H]; 100.2
C-H: COC1[CH]CC(C2CCC2)C1=O + [H]; 99.6
C-H: COC1C[CH]C(C2CCC2)C1=O + [H]; 99.1
C-H: COC1CCC([C]2CCC2)C1=O + [H]; 97.5
C-H: [CH2]OC1CCC(C2CCC2)C1=O + [H]; 97.1
C-H: COC1CC[C](C2CCC2)C1=O + [H]; 86.3
C-C: COC1CC[CH]C1=O + [CH]1CCC1; 81.5
C-O: [CH3] + [O]C1CCC(C2CCC2)C1=O; 80.2
C-H: CO[C]1CCC(C2CCC2)C1=O + [H]; 80.1
C-O: C[O] + O=C1[CH]CCC1C1CCC1; 76.1

COC1CCC(F)C1=O

C-F: COC1CC[CH]C1=O + [F]; 100.0
C-H: COC1[CH]CC(F)C1=O + [H]; 99.6
C-H: COC1C[CH]C(F)C1=O + [H]; 99.2
C-H: [CH2]OC1CCC(F)C1=O + [H]; 97.2
C-H: COC1CC[C](F)C1=O + [H]; 86.5
C-O: [CH3] + [O]C1CCC(F)C1=O; 82.0
C-H: CO[C]1CCC(F)C1=O + [H]; 77.9
C-O: C[O] + O=C1[CH]CCC1F; 74.8

COC1CCC(c2ccncc2)C1=O

C-H: COC1CCC(c2[c]cncc2)C1=O + [H]; 113.1
C-H: COC1CCC(c2c[c]ncc2)C1=O + [H]; 107.2
C-H: COC1[CH]CC(c2ccncc2)C1=O + [H]; 100.3
C-H: COC1C[CH]C(c2ccncc2)C1=O + [H]; 98.9
C-H: [CH2]OC1CCC(c2ccncc2)C1=O + [H]; 97.2
C-C: COC1CC[CH]C1=O + [c]1ccncc1; 93.1
C-O: [CH3] + [O]C1CCC(c2ccncc2)C1=O; 81.2
C-H: COC1CC[C](c2ccncc2)C1=O + [H]; 80.8
C-H: CO[C]1CCC(c2ccncc2)C1=O + [H]; 80.4
C-O: C[O] + O=C1[CH]CCC1c1ccncc1; 76.9

COC1CCCC1=O

C-H: COC1[CH]CCC1=O + [H]; 100.0
C-H: COC1C[CH]CC1=O + [H]; 98.7
C-H: [CH2]OC1CCCC1=O + [H]; 97.1
C-H: COC1CC[CH]C1=O + [H]; 90.9
C-O: [CH3] + [O]C1CCCC1=O; 80.7
C-H: CO[C]1CCCC1=O + [H]; 80.5
C-O: C[O] + O=C1[CH]CCC1; 76.3

COCC1CCC(Br)C1=O

C-H: COCC1[CH]CC(Br)C1=O + [H]; 99.5
C-H: [CH2]OCC1CCC(Br)C1=O + [H]; 97.0
C-H: CO[CH]C1CCC(Br)C1=O + [H]; 96.0
C-H: COC[C]1CCC(Br)C1=O + [H]; 89.0
C-H: COCC1CC[C](Br)C1=O + [H]; 88.6
C-O: C[O] + [CH2]C1CCC(Br)C1=O; 87.1
C-O: [CH3] + [O]CC1CCC(Br)C1=O; 84.9
C-C: [CH2]OC + O=C1[CH]CCC1Br; 78.9
C-Br: COCC1CC[CH]C1=O + [Br]; 61.3

COCC1CCCC1=O

C-H: COCC1[CH]CCC1=O + [H]; 99.1
C-H: COCC1C[CH]CC1=O + [H]; 98.6
C-H: [CH2]OCC1CCCC1=O + [H]; 96.5
C-H: CO[CH]C1CCCC1=O + [H]; 95.4
C-H: COCC1CC[CH]C1=O + [H]; 91.6
C-H: COC[C]1CCCC1=O + [H]; 89.6
C-O: C[O] + [CH2]C1CCCC1=O; 86.2
C-O: [CH3] + [O]CC1CCCC1=O; 84.1
C-C: [CH2]OC + O=C1[CH]CCC1; 78.9

COc1ccc(C2CCC(C(C)C)C2=O)cc1

C-H: COc1[c]cc(C2CCC(C(C)C)C2=O)cc1 + [H]; 112.3
C-H: COc1c[c]c(C2CCC(C(C)C)C2=O)cc1 + [H]; 111.6
C-O: C[O] + CC(C)C1CCC(c2cc[c]cc2)C1=O; 101.9
C-H: [CH2]C(C)C1CCC(c2ccc(OC)cc2)C1=O + [H]; 101.5
C-H: COc1ccc(C2[CH]CC(C(C)C)C2=O)cc1 + [H]; 98.3
C-H: COc1ccc(C2C[CH]C(C(C)C)C2=O)cc1 + [H]; 98.2
C-H: [CH2]Oc1ccc(C2CCC(C(C)C)C2=O)cc1 + [H]; 97.6
C-H: COc1ccc(C2CCC([C](C)C)C2=O)cc1 + [H]; 96.5
C-C: COc1cc[c]cc1 + CC(C)C1CC[CH]C1=O; 94.6
C-H: COc1ccc(C2CC[C](C(C)C)C2=O)cc1 + [H]; 87.7
C-C: C[CH]C1CCC(c2ccc(OC)cc2)C1=O + [CH3]; 87.0
C-C: COc1ccc(C2CC[CH]C2=O)cc1 + C[CH]C; 79.4
C-H: COc1ccc([C]2CCC(C(C)C)C2=O)cc1 + [H]; 78.0
C-O: [CH3] + CC(C)C1CCC(c2ccc([O])cc2)C1=O; 63.9

COc1ccc(C2CCC([SiH3])C2=O)cc1

C-H: COc1[c]cc(C2CCC([SiH3])C2=O)cc1 + [H]; 112.5
C-H: COc1c[c]c(C2CCC([SiH3])C2=O)cc1 + [H]; 111.8
C-O: C[O] + O=C1C([SiH3])CCC1c1cc[c]cc1; 101.9
C-H: COc1ccc(C2[CH]CC([SiH3])C2=O)cc1 + [H]; 98.7
C-H: [CH2]Oc1ccc(C2CCC([SiH3])C2=O)cc1 + [H]; 97.5
C-H: COc1ccc(C2C[CH]C([SiH3])C2=O)cc1 + [H]; 96.9
C-C: COc1cc[c]cc1 + O=C1[CH]CCC1[SiH3]; 95.1
Si-H: COc1ccc(C2CCC([SiH2])C2=O)cc1 + [H]; 92.0
C-H: COc1ccc(C2CC[C]([SiH3])C2=O)cc1 + [H]; 89.7
C-H: COc1ccc([C]2CCC([SiH3])C2=O)cc1 + [H]; 78.5
C-Si: COc1ccc(C2CC[CH]C2=O)cc1 + [SiH3]; 78.0
C-O: [CH3] + [O]c1ccc(C2CCC([SiH3])C2=O)cc1; 64.1